# Deprotonation enthalpies, calculated (gas phase, 298.15 K, ±0.5 kcal/mol)

## CP(C)(=O)C=CCC=O

| ion formed | atom | deprotonation enthalpy (kcal/mol) |
| --- | --- | --- |
| CP(C)(=O)C=C[CH-]C=O | C | 335.4 |

## O=CCOC(=O)CS

| ion formed | atom | deprotonation enthalpy (kcal/mol) |
| --- | --- | --- |
| O=CCOC(=O)C[S-] | S | 339.4 |
| O=CCOC(=O)[CH-]S | C | 349.8 |
| O=C[CH-]OC(=O)CS | C | 352.2 |

## C=CC(O)CC#N

| ion formed | atom | deprotonation enthalpy (kcal/mol) |
| --- | --- | --- |
| C=CC([O-])CC#N | O | 356.9 |
| C=CC(O)[CH-]C#N | C | 361.2 |

## OCCSc1nnsn1

| ion formed | atom | deprotonation enthalpy (kcal/mol) |
| --- | --- | --- |
| [O-]CCSc1nnsn1 | O | 362.3 |

## O=CC1CCCC(S)N1

| ion formed | atom | deprotonation enthalpy (kcal/mol) |
| --- | --- | --- |
| O=CC1CCCC([S-])N1 | S | 343.8 |
| O=C[C-]1CCCC(S)N1 | C | 355.7 |